Acidities of COCOCO (calculated, isolated molecules, 298.15 K, machine-learned potential, ±1.8 kJ/mol)

| ion formed | atom | deprotonation enthalpy (kJ/mol) |
| --- | --- | --- |
| COCOC[O-] | O | 1517 |